Computed reaction enthalpies from bond strengths (gas phase, 298.15 K, bond dissociation enthalpies in kcal/mol, ±0.5 kcal/mol)

C=CCSC=CCCl + C → CCCl + C=CCSC=C: ΔH 4.1 kcal/mol
  broken: C-C in C=CCSC=CCCl 99.6, C-H in C 104.7
  formed: C-C in CCCl 89.2, C-H in C=CCSC=C 111.0

C=CCSC=CCOC + F → COCF + C=CCSC=C: ΔH 6.8 kcal/mol
  broken: C-C in C=CCSC=CCOC 97.4, F-H in F 136.3
  formed: C-F in COCF 115.9, C-H in C=CCSC=C 111.0